## Computed enthalpies of isomers (gas phase, 298.15 K)

### C9H10ClOP (±0.9 kJ/mol)

isomer: ΔH relative to the lowest isomer listed (kJ/mol)
- Clc1ccc([P@@H]C[C@@H]2CO2)cc1: 0
- Clc1ccc([P@@H]C[C@H]2CO2)cc1: 2

### C7H14BrNO (±0.8 kJ/mol)

- CN(C)[C@@H](Br)CC[C@@H]1CO1: 0
- CN(C)[C@@H](Br)CC[C@H]1CO1: 0

### C6H13NO4S (±0.9 kJ/mol)

- CCO[C@@]1(NO)C[C@@H]1S(C)(=O)=O: 0
- CCO[C@@]1(NO)C[C@H]1S(C)(=O)=O: 3

### C8H13ClO2 (±0.9 kJ/mol)

- CC(C)(C)[C@@H]1C[C@@H](Cl)C(=O)O1: 0
- CC(C)(C)[C@@H]1C[C@H](Cl)C(=O)O1: 2

### C9H10F2N2 (±1 kJ/mol)

- C/N=C(\Cc1ccncc1)C(F)F: 0
- C/N=C(/Cc1ccncc1)C(F)F: 14

### C15H28N2O6S (±1.4 kJ/mol)

- CN([C@@H]1CCCCCN1)[C@@](O)(C(=O)O)[C@]1(C)OCC[C@H]1S(C)(=O)=O: 0
- CN([C@@H]1CCCCCN1)[C@@](O)(C(=O)O)[C@@]1(C)OCC[C@@H]1S(C)(=O)=O: 0
- CN([C@@H]1CCCCCN1)[C@](O)(C(=O)O)[C@@]1(C)OCC[C@@H]1S(C)(=O)=O: 21
- CN([C@@H]1CCCCCN1)[C@@](O)(C(=O)O)[C@@]1(C)OCC[C@H]1S(C)(=O)=O: 38

### C7H15NO3S2 (±1 kJ/mol)

- NS(=O)(=O)[C@@H]1SCCC[C@@H]1CCO: 0
- NS(=O)(=O)[C@@H]1SCCC[C@H]1CCO: 2

### C8H9F3O2 (±2 kJ/mol)

- COC(=O)[C@@H]1CCC=C1C(F)(F)F: 0
- CC(C)c1ccc(OC(F)(F)F)o1: 46
- CC(=O)C/C=C\[C@@H](C=O)C(F)(F)F: 66
- C=CCC(=O)CCC(=O)C(F)(F)F: 72
- CC(=O)O[C@@H]1C[C@@H]1/C=C/C(F)(F)F: 86
- C=C/C=C(\CCO)C(=O)C(F)(F)F: 120
- CO/C=C/C=C/C=C\OC(F)(F)F: 166
- FC(F)(F)O/C=C\[C@@H]1C[C@@H]1[C@@H]1CO1: 242